## Computed enthalpies of isomers (gas phase, 298.15 K)

### C6H10BrNO2 (±0.8 kJ/mol)

isomer: ΔH relative to the lowest isomer listed (kJ/mol)
NC(=O)[C@@H]1CCC[C@@H](Br)O1: 0
NC(=O)[C@@H]1CCC[C@H](Br)O1: 14

### C9H14O3S (±1 kJ/mol)

C=C[C@@H](OC/C=C\OC(C)=O)SC: 0
C=C[C@@H](OC/C=C/OC(C)=O)SC: 4

### C5H10O3S (±1.7 kJ/mol)

CSCOCOC(C)=O: 0
COC(=O)COCSC: 33
CC(=O)COCOCS: 82
CC(=O)COC[S@@](C)=O: 117

### C11H13BFNO2 (±1.1 kJ/mol)

C=C[C@@H](N/C=C/c1ccc(F)cc1)B(O)O: 0
C=C[C@@H](N/C=C\c1ccc(F)cc1)B(O)O: 3

### C15H26N3OPS2 (±1.3 kJ/mol)

COC[P@@](C)Cc1nc2c(s1)[C@@H](N(C)[C@@H]1CCCCNC1)S2: 0
COC[P@@](C)Cc1nc2c(s1)[C@@H](N(C)[C@H]1CCCCNC1)S2: 3
COC[P@@](C)Cc1nc2c(s1)[C@H](N(C)[C@H]1CCCCNC1)S2: 13
COC[P@@](C)Cc1nc2c(s1)[C@H](N(C)[C@@H]1CCCCNC1)S2: 14

### C15H19N7O2 (±1.4 kJ/mol)

CN(C(=O)C1CCCC1)c1nc(NN/C=C\c2cccnn2)no1: 0
CN(C(=O)C1CCCC1)c1nc(NN/C=C/c2cccnn2)no1: 14